**Bond lengths and angles (computed, isolated molecules, atoms numbered as in the SMILES, hydrogens last)**

C#Cc1ncnc(F)c1OC:

bond: length (Å)
- C1#C2: 1.205
- C2-C3: 1.431
- C3:N4: 1.346
- N4:C5: 1.322
- C5:N6: 1.340
- N6:C7: 1.303
- C7-F8: 1.327
- C7:C9: 1.397
- C9-O10: 1.351
- O10-C11: 1.431
- C9:C3: 1.394

angle: value (degrees)
- C1-C2-C3: 179.3
- C2-C3-N4: 118.2
- C2-C3-C9: 119.9
- N4-C3-C9: 121.9
- C3-N4-C5: 116.4
- N4-C5-N6: 126.9
- C5-N6-C7: 115.5
- N6-C7-F8: 117.1
- N6-C7-C9: 124.4
- F8-C7-C9: 118.5
- C7-C9-O10: 123.7
- C7-C9-C3: 114.9
- O10-C9-C3: 121.3
- C9-O10-C11: 114.7

C#Cc1ncncc1[C@](C)(CC(=O)Nc1nnon1)[C@H](S)CCO:

bond: length (Å)
- C1#C2: 1.207
- C2-C3: 1.441
- C3:N4: 1.343
- N4:C5: 1.327
- C5:N6: 1.331
- N6:C7: 1.331
- C7:C8: 1.397
- C8-C9: 1.529
- C9-C10: 1.529
- C9-C11: 1.559
- C11-C12: 1.511
- C12=O13: 1.209
- C12-N14: 1.384
- N14-C15: 1.380
- C15:N16: 1.382
- N16:N17: 1.251
- N17:O18: 1.399
- O18:N19: 1.353
- C9-C20: 1.556
- C20-S21: 1.828
- C20-C22: 1.530
- C22-C23: 1.521
- C23-O24: 1.418
- C8:C3: 1.404
- N19:C15: 1.299

angle: value (degrees)
- C1-C2-C3: 176.6
- C2-C3-N4: 113.4
- C2-C3-C8: 123.8
- N4-C3-C8: 122.8
- C3-N4-C5: 116.6
- N4-C5-N6: 126.6
- C5-N6-C7: 115.8
- N6-C7-C8: 124.2
- C7-C8-C9: 121.4
- C7-C8-C3: 114.1
- C9-C8-C3: 124.5
- C8-C9-C10: 111.4
- C8-C9-C11: 109.6
- C8-C9-C20: 109.1

C#Cc1ncncc1C(C)=O:

bond: length (Å)
- C1#C2: 1.206
- C2-C3: 1.434
- C3:N4: 1.345
- N4:C5: 1.326
- C5:N6: 1.337
- N6:C7: 1.328
- C7:C8: 1.398
- C8-C9: 1.502
- C9-C10: 1.502
- C9=O11: 1.214
- C8:C3: 1.399

angle: value (degrees)
- C1-C2-C3: 176.8
- C2-C3-N4: 114.6
- C2-C3-C8: 124.0
- N4-C3-C8: 121.4
- C3-N4-C5: 116.7
- N4-C5-N6: 127.3
- C5-N6-C7: 115.2
- N6-C7-C8: 123.5
- C7-C8-C9: 116.7
- C7-C8-C3: 115.8
- C9-C8-C3: 127.5
- C8-C9-C10: 120.6
- C8-C9-O11: 118.3
- C10-C9-O11: 121.1

C#Cc1ncncc1[C@H](O)[C@H]1C[C@H](C(F)F)N(C(N)=O)C1:

bond: length (Å)
- C1#C2: 1.206
- C2-C3: 1.435
- C3:N4: 1.340
- N4:C5: 1.330
- C5:N6: 1.333
- N6:C7: 1.334
- C7:C8: 1.390
- C8-C9: 1.509
- C9-O10: 1.420
- C9-C11: 1.524
- C11-C12: 1.533
- C12-C13: 1.528
- C13-C14: 1.516
- C14-F15: 1.359
- C14-F16: 1.364
- C13-N17: 1.454
- N17-C18: 1.363
- C18-N19: 1.379
- C18=O20: 1.221
- N17-C21: 1.455
- C8:C3: 1.398
- C21-C11: 1.529

angle: value (degrees)
- C1-C2-C3: 178.3
- C2-C3-N4: 117.1
- C2-C3-C8: 120.6
- N4-C3-C8: 122.3
- C3-N4-C5: 116.1
- N4-C5-N6: 127.2
- C5-N6-C7: 115.7
- N6-C7-C8: 123.0
- C7-C8-C9: 122.2
- C7-C8-C3: 115.8
- C9-C8-C3: 122.0
- C8-C9-O10: 111.7
- C8-C9-C11: 110.7
- O10-C9-C11: 107.8

C#Cc1ncncc1S:

bond: length (Å)
- C1#C2: 1.207
- C2-C3: 1.432
- C3:N4: 1.341
- N4:C5: 1.326
- C5:N6: 1.336
- N6:C7: 1.327
- C7:C8: 1.396
- C8-S9: 1.751
- C8:C3: 1.401

angle: value (degrees)
- C1-C2-C3: 177.7
- C2-C3-N4: 117.3
- C2-C3-C8: 121.1
- N4-C3-C8: 121.6
- C3-N4-C5: 116.7
- N4-C5-N6: 126.8
- C5-N6-C7: 116.0
- N6-C7-C8: 122.9
- C7-C8-S9: 118.9
- C7-C8-C3: 115.9
- S9-C8-C3: 125.2